Calculated enthalpies of isomers (gas phase, 298.15 K)

**C5H9FO4 (±0.5 kcal/mol)**

isomer	relative enthalpy (kcal/mol)
COC(=O)[C@](O)(CF)OC	28.6
COC(F)(CC(=O)O)OC	15.7
CC(=O)OC(O)(O)CCF	1.2
O=C(O)CC[C@H](O)[C@H](O)F	0.0

**C6H10N2O3 (±0.5 kcal/mol)**

isomer	relative enthalpy (kcal/mol)
O=[N+]([O-])[C@]12CCN[C@H]1CCO2	83.3
NCCC(=O)C(=O)CC(N)=O	9.5
CN(CC(N)=O)C(=O)CC=O	4.7
CC(=O)N[C@H](O)/C=C/C(N)=O	0.2
CC(=O)O[C@](N)(O)CCC#N	0.0

**C5H10N2O3 (±0.5 kcal/mol)**

isomer	relative enthalpy (kcal/mol)
O=[N+]([O-])N1CC[C@H](CO)C1	84.2
NCCC(=O)OC(=O)CN	0.0

**C8H9F5O (±0.2 kcal/mol)**

isomer	relative enthalpy (kcal/mol)
C=C[C@H](OC/C=C\C(F)(F)F)C(F)F	2.6
C=C[C@H](OC/C=C/C(F)(F)F)C(F)F	0.0

**C10H10N2O4 (±0.7 kcal/mol)**

isomer	relative enthalpy (kcal/mol)
O=[N+]([O-])c1ccc([C@H]2CC[C@@H]2[N+](=O)[O-])cc1	55.5
COC(=O)N1C[C@H]1c1ccc([N+](=O)[O-])cc1	0.9
CC(=O)O[C@H]1CN1c1ccc([N+](=O)[O-])cc1	0.0

**C14H17FN4O4S (±1 kcal/mol)**

isomer	relative enthalpy (kcal/mol)
O=C(CNc1ccccc1F)N[C@]1([N+](=O)[O-])CCS[C@@H](/C=N/O)C1	47.4
C=C[C@H]1C[C@@H]([N+](=O)[O-])[C@H](F)N[C@H](SC)[C@H]1C(=O)Oc1ncccn1	37.5
O=S(=O)(Nc1ccc(CNc2ncon2)c(F)c1)[C@H]1CCCOC1	0.0

**C9H9FO2 (±0.5 kcal/mol)**

isomer	relative enthalpy (kcal/mol)
CO[C@H]1O[C@@H]1c1ccc(F)cc1	51.2
OCO/C=C\c1ccc(F)cc1	36.3
O=C(CO)Cc1ccc(F)cc1	20.5
C[C@H](C(=O)O)c1ccc(F)cc1	0.5
O=C(O)c1cccc(CCF)c1	0.0

**C10H15NO (±0.2 kcal/mol)**

isomer	relative enthalpy (kcal/mol)
C=C/C=C(/CN)C(=O)C1CCC1	2.3
C=C/C=C(\CN)C(=O)C1CCC1	0.0